# Bonds broken and formed (calculated, gas phase, 298.15 K, bond dissociation enthalpies in kcal/mol, ±0.6 kcal/mol)

CS(=O)(=O)c1cc(C(F)(F)F)[nH]n1 + Br (hydrogen bromide) -> CS(=O)(=O)c1cc(Br)[nH]n1 + FC(F)F (fluoroform); broken C-C in CS(=O)(=O)c1cc(C(F)(F)F)[nH]n1 113.6, Br-H in Br (hydrogen bromide) 87.2; formed C-Br in CS(=O)(=O)c1cc(Br)[nH]n1 85.2, C-H in FC(F)F (fluoroform) 106.6; ΔH 200.8 - 191.8 = 9.0 kcal/mol

CS(=O)(=O)c1cc(CO)[nH]n1 + F (hydrogen fluoride) -> OCF + CS(=O)(=O)c1cc[nH]n1; broken C-C in CS(=O)(=O)c1cc(CO)[nH]n1 108.0, F-H in F (hydrogen fluoride) 136.3; formed C-F in OCF 116.6, C-H in CS(=O)(=O)c1cc[nH]n1 120.3; ΔH 244.3 - 236.9 = 7.4 kcal/mol